Bond strengths of NC(=O)c1nc(S)co1, calculated (gas phase, 298.15 K, some bonds left out, ±0.02 eV):

bond	radicals formed	bond dissociation enthalpy (eV)
C-C	N[C]=O + Sc1co[c]n1	4.642
C-S	NC(=O)c1n[c]co1 + [SH]	4.045
S-H	NC(=O)c1nc([S])co1 + [H]	3.446
C-H	NC(=O)c1nc(S)[c]o1 + [H]	5.318